Computed binding of pairs of molecules (isolated molecules, best geometry found, against the relaxed molecules far apart, from a machine-learned potential, ±0.004 eV):

pair: interaction energy (eV) | closest contact
COCCOC with Br: -0.291 | O···H 1.76 Å
C/C=N/N with O: -0.296 | N···H 1.99 Å
[Cl-] with c1cc[nH]c1: -0.921 | Cl···H 2.04 Å
C1=NC1 with c1ccoc1: -0.139 | H···C 2.79 Å
Clc1ccccc1 with NO: -0.156 | C···H 2.52 Å
F[C@@H](S)Cl with ClC(Cl)Cl: -0.169 | S···H 2.85 Å
C1CO1 with CC(C)C: -0.113 | H···H 2.44 Å
[Br-] with N: -0.324 | Br···H 2.57 Å
FC(F)(F)C=S with ClC(Cl)Cl: -0.161 | F···H 2.43 Å
[SiH3][C@@H]1CCCO1 with O=c1cccc[nH]1: -0.472 | O···H 1.83 Å
CC[SiH2]CF with CNC(C)=O: -0.237 | F···H 2.33 Å
CCC1=C[C@@H]1[SiH3] with CCO: -0.168 | C···H 2.32 Å